Reaction enthalpies from bond strengths (computed, gas phase, 298.15 K, bond dissociation enthalpies in kcal/mol, machine-learned potential, ±0.5 kcal/mol)

COC(=O)c1cncc(Cl)c1 + [H][H] -> COC=O + Clc1cccnc1
Broken: C-C in COC(=O)c1cncc(Cl)c1 107.1, H-H in [H][H] 104.1
Formed: C-H in COC=O 99.4, C-H in Clc1cccnc1 113.2
ΔH = 211.2 - 212.6 = -1.4 kcal/mol

C=Cc1ccc(OC(C)=O)nn1 + CCl -> C + C=Cc1ccc(OC(=O)CCl)nn1
Broken: H-C in C=Cc1ccc(OC(C)=O)nn1 98.5, C-Cl in CCl 83.6
Formed: H-C in C 104.7, C-Cl in C=Cc1ccc(OC(=O)CCl)nn1 75.7
ΔH = 182.1 - 180.4 = 1.7 kcal/mol

OC(F)C(O)CF + Cl -> OC(Cl)CF + OCF
Broken: C-C in OC(F)C(O)CF 88.3, Cl-H in Cl 103.0
Formed: C-Cl in OC(Cl)CF 81.8, C-H in OCF 98.5
ΔH = 191.3 - 180.3 = 11.0 kcal/mol